Molecules relaxed and distorted: calculated positions (Å); atoms in the order of the SMILES, hydrogens last

CS(=O)(=O)[C@](N)(C#N)CC(F)(F)F

Relaxed:
atom x y z
C1 -2.204 -1.616 -0.492
S2 -0.453 -1.492 -0.602
O3 -0.049 -1.531 -1.974
O4 0.145 -2.374 0.356
C5 -0.084 0.197 0.034
N6 -0.525 0.197 1.412
C7 -0.899 1.145 -0.734
N8 -1.569 1.862 -1.345
C9 1.418 0.387 -0.247
C10 2.018 1.584 0.449
F11 1.289 2.691 0.270
F12 2.122 1.394 1.772
F13 3.244 1.826 -0.013
H14 -2.654 -0.919 -1.192
H15 -2.428 -2.643 -0.771
H16 -2.501 -1.414 0.532
H17 -0.471 1.126 1.808
H18 0.060 -0.425 1.956
H19 1.584 0.495 -1.318
H20 1.959 -0.493 0.099

0.540 eV higher:
atom x y z
C1 -2.201 -1.624 -0.475
S2 -0.443 -1.514 -0.582
O3 -0.032 -1.540 -1.976
O4 0.109 -2.366 0.350
C5 -0.089 0.174 0.030
N6 -0.537 0.203 1.422
C7 -0.847 1.133 -0.720
N8 -1.590 1.864 -1.318
C9 1.453 0.384 -0.248
C10 2.041 1.558 0.439
F11 1.267 2.690 0.304
F12 2.075 1.398 1.782
F13 3.251 1.858 -0.035
H14 -2.663 -0.927 -1.206
H15 -2.459 -2.623 -0.792
H16 -2.495 -1.397 0.541
H17 -0.506 1.120 1.802
H18 0.072 -0.448 1.960
H19 1.588 0.462 -1.253
H20 1.937 -0.497 0.112

C=CCN/C=C\Cc1ccccc1

5.685 eV higher:
atom x y z
C1 -1.785 1.625 0.118
C2 -2.877 0.848 0.066
C3 -2.695 -0.648 -0.304
N4 -1.479 -1.337 -0.751
C5 -0.660 -0.859 -1.822
C6 0.558 -0.927 -2.064
C7 1.574 -1.355 -0.994
C8 1.461 -0.310 0.032
C9 1.994 0.917 -0.107
C10 2.046 1.926 0.890
C11 1.802 1.514 2.207
C12 1.457 0.158 2.406
C13 1.442 -0.808 1.534
H14 -0.899 1.131 0.062
H15 -1.947 2.617 0.326
H16 -3.926 1.098 0.071
H17 -3.352 -0.917 -1.356
H18 -3.325 -1.321 0.262
H19 -0.800 -1.139 0.216
H20 -1.583 -0.810 -2.641
H21 0.829 -0.754 -3.104
H22 1.225 -2.437 -0.611
H23 2.379 -1.676 -1.431
H24 2.076 1.143 -1.100
H25 2.239 2.967 0.537
H26 1.857 2.162 2.874
H27 1.233 -0.144 3.394
H28 1.204 -1.858 1.646

Relaxed:
atom x y z
C1 -1.810 1.556 0.071
C2 -2.858 0.746 -0.074
C3 -2.777 -0.710 -0.442
N4 -1.447 -1.235 -0.664
C5 -0.813 -0.947 -1.861
C6 0.505 -1.050 -2.089
C7 1.488 -1.457 -1.023
C8 1.605 -0.454 0.105
C9 1.948 0.873 -0.163
C10 2.036 1.806 0.861
C11 1.773 1.430 2.177
C12 1.432 0.115 2.456
C13 1.353 -0.820 1.426
H14 -0.796 1.212 -0.082
H15 -1.948 2.591 0.350
H16 -3.859 1.130 0.089
H17 -3.360 -0.889 -1.349
H18 -3.256 -1.301 0.341
H19 -0.850 -1.178 0.148
H20 -1.484 -0.667 -2.663
H21 0.861 -0.850 -3.087
H22 1.198 -2.423 -0.597
H23 2.470 -1.600 -1.474
H24 2.132 1.174 -1.186
H25 2.305 2.828 0.635
H26 1.833 2.159 2.973
H27 1.225 -0.189 3.473
H28 1.094 -1.848 1.649